Enthalpies of homolysis, calculated (gas phase, 298.15 K, from a machine-learned potential, ±0.02 eV)

**CC(C)(C)CC(=O)N=[N+]=[N-]**

{"bond": "C-C", "radicals_formed": "methyl radical ([CH3]) + C[C](C)CC(=O)N=[N+]=[N-]", "enthalpy_of_homolysis_ev": 3.751}
{"bond": "C-C", "radicals_formed": "tert-butyl radical (C[C](C)C) + [CH2]C(=O)N=[N+]=[N-]", "enthalpy_of_homolysis_ev": 3.556}
{"bond": "C-C", "radicals_formed": "[CH2]C(C)(C)C + [N-]=[N+]=N[C]=O", "enthalpy_of_homolysis_ev": 3.911}
{"bond": "C-N", "radicals_formed": "CC(C)(C)C[C]=O + [N]=[N+]=[N-]", "enthalpy_of_homolysis_ev": 3.367}
{"bond": "C-H", "radicals_formed": "[CH2]C(C)(C)CC(=O)N=[N+]=[N-] + hydrogen atom ([H])", "enthalpy_of_homolysis_ev": 4.448}
{"bond": "C-H", "radicals_formed": "CC(C)(C)[CH]C(=O)N=[N+]=[N-] + hydrogen atom ([H])", "enthalpy_of_homolysis_ev": 4.041}

**CC(=O)Nc1csc([N+](=O)[O-])n1**

{"bond": "C-C", "radicals_formed": "methyl radical ([CH3]) + O=[C]Nc1csc([N+](=O)[O-])n1", "enthalpy_of_homolysis_ev": 3.925}
{"bond": "C-N", "radicals_formed": "acetyl radical (C[C]=O) + [NH]c1csc([N+](=O)[O-])n1", "enthalpy_of_homolysis_ev": 3.710}
{"bond": "C-N", "radicals_formed": "CC([NH])=O + O=[N+]([O-])c1n[c]cs1", "enthalpy_of_homolysis_ev": 5.051}
{"bond": "C-H", "radicals_formed": "[CH2]C(=O)Nc1csc([N+](=O)[O-])n1 + hydrogen atom ([H])", "enthalpy_of_homolysis_ev": 4.248}
{"bond": "N-H", "radicals_formed": "CC(=O)[N]c1csc([N+](=O)[O-])n1 + hydrogen atom ([H])", "enthalpy_of_homolysis_ev": 4.389}
{"bond": "C-H", "radicals_formed": "CC(=O)Nc1[c]sc([N+](=O)[O-])n1 + hydrogen atom ([H])", "enthalpy_of_homolysis_ev": 5.172}
{"bond": "C-N", "radicals_formed": "CC(=O)Nc1cs[c]n1 + O=[N+][O-]", "enthalpy_of_homolysis_ev": 2.881}

**FC(F)(F)COc1cccc(-c2ccccc2)c1**

{"bond": "C-F", "radicals_formed": "fluorine atom ([F]) + F[C](F)COc1cccc(-c2ccccc2)c1", "enthalpy_of_homolysis_ev": 5.516}
{"bond": "C-C", "radicals_formed": "F[C](F)F + [CH2]Oc1cccc(-c2ccccc2)c1", "enthalpy_of_homolysis_ev": 4.113}
{"bond": "C-O", "radicals_formed": "[CH2]C(F)(F)F + [O]c1cccc(-c2ccccc2)c1", "enthalpy_of_homolysis_ev": 2.851}
{"bond": "C-O", "radicals_formed": "[O]CC(F)(F)F + [c]1cccc(-c2ccccc2)c1", "enthalpy_of_homolysis_ev": 4.412}
{"bond": "C-C", "radicals_formed": "FC(F)(F)COc1c[c]ccc1 + phenyl radical ([c]1ccccc1)", "enthalpy_of_homolysis_ev": 5.121}
{"bond": "C-H", "radicals_formed": "FC(F)(F)[CH]Oc1cccc(-c2ccccc2)c1 + hydrogen atom ([H])", "enthalpy_of_homolysis_ev": 4.211}
{"bond": "C-H", "radicals_formed": "FC(F)(F)COc1[c]ccc(-c2ccccc2)c1 + hydrogen atom ([H])", "enthalpy_of_homolysis_ev": 4.900}
{"bond": "C-H", "radicals_formed": "FC(F)(F)COc1c[c]cc(-c2ccccc2)c1 + hydrogen atom ([H])", "enthalpy_of_homolysis_ev": 4.890}
{"bond": "C-H", "radicals_formed": "FC(F)(F)COc1cc[c]c(-c2ccccc2)c1 + hydrogen atom ([H])", "enthalpy_of_homolysis_ev": 4.930}
{"bond": "C-H", "radicals_formed": "FC(F)(F)COc1cccc(-c2[c]cccc2)c1 + hydrogen atom ([H])", "enthalpy_of_homolysis_ev": 4.871}
{"bond": "C-H", "radicals_formed": "FC(F)(F)COc1cccc(-c2c[c]ccc2)c1 + hydrogen atom ([H])", "enthalpy_of_homolysis_ev": 4.886}
{"bond": "C-H", "radicals_formed": "FC(F)(F)COc1cccc(-c2cc[c]cc2)c1 + hydrogen atom ([H])", "enthalpy_of_homolysis_ev": 4.903}
{"bond": "C-H", "radicals_formed": "FC(F)(F)COc1[c]c(-c2ccccc2)ccc1 + hydrogen atom ([H])", "enthalpy_of_homolysis_ev": 4.879}

**SC1COC2OCCC12**

{"bond": "C-S", "radicals_formed": "sulfanyl radical ([SH]) + [CH]1COC2OCCC12", "enthalpy_of_homolysis_ev": 3.153}
{"bond": "S-H", "radicals_formed": "[S]C1COC2OCCC12 + hydrogen atom ([H])", "enthalpy_of_homolysis_ev": 3.820}
{"bond": "C-H", "radicals_formed": "S[C]1COC2OCCC12 + hydrogen atom ([H])", "enthalpy_of_homolysis_ev": 3.996}
{"bond": "C-H", "radicals_formed": "SC1[CH]OC2OCCC12 + hydrogen atom ([H])", "enthalpy_of_homolysis_ev": 4.080}
{"bond": "C-H", "radicals_formed": "SC1CO[C]2OCCC21 + hydrogen atom ([H])", "enthalpy_of_homolysis_ev": 4.289}
{"bond": "C-H", "radicals_formed": "SC1COC2O[CH]CC12 + hydrogen atom ([H])", "enthalpy_of_homolysis_ev": 4.116}
{"bond": "C-H", "radicals_formed": "SC1COC2OC[CH]C12 + hydrogen atom ([H])", "enthalpy_of_homolysis_ev": 4.259}
{"bond": "C-H", "radicals_formed": "SC1COC2OCC[C]12 + hydrogen atom ([H])", "enthalpy_of_homolysis_ev": 4.425}